Conformers, calculated (isolated molecules, atoms numbered as in the SMILES, hydrogens last, ±0.1 kcal/mol)

**C#CCC(O)(O)CC(=C)C**

conformer: shape | ΔE (kcal/mol)
1: C2-C3-C4-O5 68°; C3-C4-O5-H14 170°; C3-C4-O6-H15 56°; C3-C4-C7-C8 -175°; C4-C7-C8-C9 91° | 0.00
2: C2-C3-C4-O5 -179°; C3-C4-O5-H14 -167°; C3-C4-O6-H15 -64°; C3-C4-C7-C8 174°; C4-C7-C8-C9 -91° | 0.77
3: C2-C3-C4-O5 64°; C3-C4-O5-H14 -164°; C3-C4-O6-H15 -72°; C3-C4-C7-C8 174°; C4-C7-C8-C9 -91° | 0.90
4: C2-C3-C4-O5 50°; C3-C4-O5-H14 -51°; C3-C4-O6-H15 170°; C3-C4-C7-C8 51°; C4-C7-C8-C9 -112° | 1.52
5: C2-C3-C4-O5 -51°; C3-C4-O5-H14 55°; C3-C4-O6-H15 -177°; C3-C4-C7-C8 -161°; C4-C7-C8-C9 -75° | 2.06

**C#CCC(O)(O)CC(=O)O**

1: C2-C3-C4-O5 -67°; C3-C4-O5-H14 167°; C3-C4-O6-H15 78°; C3-C4-C7-C8 -177°; C4-C7-C8-O9 36°; hydrogen bond O5-H···O9 1.91 Å | 0.00
2: C2-C3-C4-O5 -58°; C3-C4-O5-H14 -70°; C3-C4-O6-H15 -169°; C3-C4-C7-C8 176°; C4-C7-C8-O9 -36°; hydrogen bond O6-H···O9 1.93 Å | 0.06
3: C2-C3-C4-O5 -179°; C3-C4-O5-H14 69°; C3-C4-O6-H15 71°; C3-C4-C7-C8 -65°; C4-C7-C8-O9 -16°; hydrogen bond O5-H···O9 2.02 Å | 2.00
4: C2-C3-C4-O5 -173°; C3-C4-O5-H14 -71°; C3-C4-O6-H15 -170°; C3-C4-C7-C8 -171°; C4-C7-C8-O9 129° | 2.33
5: C2-C3-C4-O5 -175°; C3-C4-O5-H14 -89°; C3-C4-O6-H15 -93°; C3-C4-C7-C8 79°; C4-C7-C8-O9 39°; hydrogen bond O6-H···O9 1.87 Å | 3.00

**C#CCC(O)(O)CC1CCC1**

1: C2-C3-C4-O5 52°; C3-C4-O5-H15 -52°; C3-C4-O6-H16 178°; C3-C4-C7-C8 179°; C4-C7-C8-C9 -73° | 0.00
2: C2-C3-C4-O5 50°; C3-C4-O5-H15 -50°; C3-C4-O6-H16 170°; C3-C4-C7-C8 58°; C4-C7-C8-C9 -83° | 0.22
3: C2-C3-C4-O5 -60°; C3-C4-O5-H15 51°; C3-C4-O6-H16 -50°; C3-C4-C7-C8 -58°; C4-C7-C8-C9 -69° | 1.02
4: C2-C3-C4-O5 176°; C3-C4-O5-H15 64°; C3-C4-O6-H16 174°; C3-C4-C7-C8 64°; C4-C7-C8-C9 178° | 1.17
5: C2-C3-C4-O5 66°; C3-C4-O5-H15 -172°; C3-C4-O6-H16 -67°; C3-C4-C7-C8 -179°; C4-C7-C8-C9 -178° | 1.23

**C#CCC(O)(O)CC=O**

1: C2-C3-C4-O5 68°; C3-C4-O5-H13 175°; C3-C4-O6-H14 59°; C3-C4-C7-C8 -173°; C4-C7-C8-O9 21°; hydrogen bond O5-H···O9 1.97 Å | 0.00
2: C2-C3-C4-O5 -66°; C3-C4-O5-H13 170°; C3-C4-O6-H14 78°; C3-C4-C7-C8 -174°; C4-C7-C8-O9 24°; hydrogen bond O5-H···O9 1.92 Å | 0.20
3: C2-C3-C4-O5 55°; C3-C4-O5-H13 -58°; C3-C4-O6-H14 -62°; C3-C4-C7-C8 68°; C4-C7-C8-O9 6°; hydrogen bond O6-H···O9 2.10 Å | 1.51
4: C2-C3-C4-O5 -178°; C3-C4-O5-H13 67°; C3-C4-O6-H14 69°; C3-C4-C7-C8 -66°; C4-C7-C8-O9 -9°; hydrogen bond O5-H···O9 2.06 Å | 1.62
5: C2-C3-C4-O5 61°; C3-C4-O5-H13 -50°; C3-C4-O6-H14 47°; C3-C4-C7-C8 -68°; C4-C7-C8-O9 96° | 1.73

**C#CCC(O)(O)CCN**

1: C2-C3-C4-O5 -65°; C3-C4-O5-H13 -163°; C3-C4-O6-H14 -60°; C3-C4-C7-C8 -177°; C4-C7-C8-N9 -63°; hydrogen bond O5-H···N9 1.91 Å | 0.00
2: C2-C3-C4-O5 -178°; C3-C4-O5-H13 -160°; C3-C4-O6-H14 -71°; C3-C4-C7-C8 -180°; C4-C7-C8-N9 -64°; hydrogen bond O5-H···N9 1.89 Å | 0.25
3: C2-C3-C4-O5 66°; C3-C4-O5-H13 -157°; C3-C4-O6-H14 -80°; C3-C4-C7-C8 -179°; C4-C7-C8-N9 -65°; hydrogen bond O5-H···N9 1.87 Å | 0.28
4: C2-C3-C4-O5 173°; C3-C4-O5-H13 69°; C3-C4-O6-H14 163°; C3-C4-C7-C8 166°; C4-C7-C8-N9 46°; hydrogen bond O6-H···N9 1.93 Å | 2.26
5: C2-C3-C4-O5 53°; C3-C4-O5-H13 -60°; C3-C4-O6-H14 -86°; C3-C4-C7-C8 60°; C4-C7-C8-N9 61°; hydrogen bond O6-H···N9 1.92 Å | 3.06

**C#CCC(O)(O)Cc1ccc(F)cc1**

1: C2-C3-C4-O5 52°; C3-C4-O5-H18 -55°; C3-C4-O6-H19 -179°; C3-C4-C7-C8 172°; C4-C7-C8-C9 -96° | 0.00
2: C2-C3-C4-O5 177°; C3-C4-O5-H18 73°; C3-C4-O6-H19 169°; C3-C4-C7-C8 -171°; C4-C7-C8-C9 -82° | 0.91
3: C2-C3-C4-O5 62°; C3-C4-O5-H18 -52°; C3-C4-O6-H19 47°; C3-C4-C7-C8 53°; C4-C7-C8-C9 -105° | 1.03
4: C2-C3-C4-O5 -64°; C3-C4-O5-H18 177°; C3-C4-O6-H19 61°; C3-C4-C7-C8 56°; C4-C7-C8-C9 -100° | 1.60
5: C2-C3-C4-O5 -179°; C3-C4-O5-H18 173°; C3-C4-O6-H19 -53°; C3-C4-C7-C8 56°; C4-C7-C8-C9 -97° | 1.80